## Computed geometry (gas phase, Å, at the energy minimum)

27
C11H11N3O2
H -1.9668 0.6791 2.8127
H 0.5027 0.3013 -2.1518
C -0.4410 -1.2452 2.3101
C 2.1380 0.0363 -3.4625
C 0.1534 0.0184 0.3441
H -4.0811 2.2637 1.6282
C 1.0665 -0.9785 0.0028
C 1.6523 -0.9667 -4.4266
C -0.6088 -0.1186 1.5027
O -1.6388 2.2226 0.0988
C -3.1175 2.6796 1.9201
H 0.0349 0.9099 -0.2473
C -2.0260 1.9168 1.2099
N 1.2454 -1.7384 -5.1849
H 3.1947 -0.1442 -3.2812
H -3.0809 3.7152 1.5987
C 1.2407 -2.0968 0.8116
H 1.9650 -2.8435 0.5232
N 1.4516 -0.0255 -2.1972
H -3.0302 2.6272 3.0036
C 1.9010 -0.8881 -1.2339
N -1.5429 0.8458 1.9170
C 0.4800 -2.2240 1.9665
O 2.9256 -1.5290 -1.3766
H 2.0169 1.0245 -3.8998
H 0.5989 -3.0899 2.6013
H -1.0337 -1.3522 3.2102

Structure: CC(=O)Nc1cccc(C(=O)NCC#N)c1

30
C12H13NO3S
O 1.2978 -2.4847 -2.5746
C 1.6846 -2.3285 -1.1842
H -1.0178 0.0361 0.4416
O 2.0762 -0.3630 0.8468
C -1.4438 3.1602 2.6913
C 0.9258 -0.5184 0.4851
C -0.3085 3.6547 3.3258
H -1.1493 -2.7837 -4.4503
H -2.3995 3.6461 2.8264
C -0.3329 -1.2148 -1.6242
H 1.9585 1.3922 2.1813
C 0.5028 -1.6451 -0.4401
H -2.2395 1.6574 1.3840
H -0.5777 -3.2572 -2.1513
C 0.9082 3.0128 3.1369
H -0.2441 -1.2384 -4.4071
C -0.1015 -2.3606 -2.5697
H -0.3736 4.5285 3.9576
N -0.1266 0.2685 0.8534
C -0.8251 -1.9537 -3.8305
C 1.0133 1.8860 2.3267
C -0.1294 1.3979 1.6935
H -0.0602 -2.3764 0.1443
H 2.5806 -1.7168 -1.1460
H 0.0827 -0.3024 -2.0703
S -2.3097 -1.1256 -3.1015
H 1.7972 3.3886 3.6235
C -1.3559 2.0398 1.8798
O -1.7322 -1.0913 -1.4884
H 1.8997 -3.3080 -0.7597

Structure: O=C(Nc1ccccc1)[C@@H]1CO[C@@H]2CSO[C@H]21

11
C3H5FOS
O -1.9722 -0.3926 0.5415
C -1.3242 -0.7400 -0.3871
C 1.1446 0.5026 1.1446
C -0.3138 0.0604 -1.1442
F -1.4115 -1.9997 -0.8528
H -0.5562 1.1164 -1.0585
H 0.3700 0.0078 1.7246
H 0.9168 1.5614 1.0454
H -0.2907 -0.2427 -2.1872
H 2.1004 0.3864 1.6494
S 1.3367 -0.2600 -0.4757

Structure: CSCC(=O)F